**Bond dissociation enthalpies, calculated (gas phase, 298.15 K, some bonds left out, machine-learned potential, ±1.9 kJ/mol)**

Nc1cc(O)cc(Cl)n1

bond	radicals formed	bond dissociation enthalpy (kJ/mol)
C-H	Nc1cc(O)[c]c(Cl)n1 + hydrogen atom, [H]	487
C-H	Nc1[c]c(O)cc(Cl)n1 + hydrogen atom, [H]	482
C-O	Nc1c[c]cc(Cl)n1 + hydroxyl radical, [OH]	473
C-N	amino radical, [NH2] + Oc1c[c]nc(Cl)c1	447
N-H	[NH]c1cc(O)cc(Cl)n1 + hydrogen atom, [H]	402
O-H	Nc1cc([O])cc(Cl)n1 + hydrogen atom, [H]	401
C-Cl	Nc1cc(O)c[c]n1 + chlorine atom, [Cl]	390

OC([SiH3])S

bond	radicals formed	bond dissociation enthalpy (kJ/mol)
O-H	[O]C([SiH3])S + hydrogen atom, [H]	405
Si-H	OC([SiH2])S + hydrogen atom, [H]	389
C-H	O[C]([SiH3])S + hydrogen atom, [H]	366
S-H	OC([SiH3])[S] + hydrogen atom, [H]	353
C-O	hydroxyl radical, [OH] + [SiH3][CH]S	343
C-Si	O[CH]S + [SiH3]	318
C-S	O[CH][SiH3] + sulfanyl radical, [SH]	284

CC#CCC(N)=S

bond	radicals formed	bond dissociation enthalpy (kJ/mol)
C-C	methyl radical, [CH3] + [C]#CCC(N)=S	528
C-C	[C]#CC + [CH2]C(N)=S	484
C-N	CC#CC[C]=S + amino radical, [NH2]	427
N-H	CC#CCC([NH])=S + hydrogen atom, [H]	407
C-H	[CH2]C#CCC(N)=S + hydrogen atom, [H]	382
C-H	CC#C[CH]C(N)=S + hydrogen atom, [H]	339
C-C	[CH2]C#CC + N[C]=S	311

COc1cocc1OC(C)=O

bond	radicals formed	bond dissociation enthalpy (kJ/mol)
C-H	COc1co[c]c1OC(C)=O + hydrogen atom, [H]	505
C-H	COc1[c]occ1OC(C)=O + hydrogen atom, [H]	505
C-O	methoxy radical, C[O] + CC(=O)Oc1[c]coc1	439
C-O	COc1[c]coc1 + CC([O])=O	436
C-H	[CH2]Oc1cocc1OC(C)=O + hydrogen atom, [H]	412
C-H	[CH2]C(=O)Oc1cocc1OC + hydrogen atom, [H]	411
C-C	COc1cocc1O[C]=O + methyl radical, [CH3]	402
C-O	COc1cocc1[O] + acetyl radical, C[C]=O	301
C-O	methyl radical, [CH3] + CC(=O)Oc1cocc1[O]	248

C#CCC(=O)CC

bond	radicals formed	bond dissociation enthalpy (kJ/mol)
C-H	[C]#CCC(=O)CC + hydrogen atom, [H]	559
C-C	[C]#C + [CH2]C(=O)CC	495
C-H	C#CCC(=O)C[CH2] + hydrogen atom, [H]	425
C-H	C#CCC(=O)[CH]C + hydrogen atom, [H]	380
C-C	C#CC[C]=O + ethyl radical, [CH2]C	356
C-H	C#C[CH]C(=O)CC + hydrogen atom, [H]	355
C-C	C#CCC([CH2])=O + methyl radical, [CH3]	352
C-C	C#C[CH2] + CC[C]=O	299

CC(=O)c1ccc(B(O)O)o1

bond	radicals formed	bond dissociation enthalpy (kJ/mol)
B-O	CC(=O)c1ccc([B]O)o1 + hydroxyl radical, [OH]	628
C-B	CC(=O)c1cc[c]o1 + O[B]O	537
C-H	CC(=O)c1c[c]c(B(O)O)o1 + hydrogen atom, [H]	503
C-H	CC(=O)c1[c]cc(B(O)O)o1 + hydrogen atom, [H]	502
O-H	CC(=O)c1ccc(B([O])O)o1 + hydrogen atom, [H]	497
C-C	acetyl radical, C[C]=O + OB(O)c1cc[c]o1	441
C-H	[CH2]C(=O)c1ccc(B(O)O)o1 + hydrogen atom, [H]	403
C-C	methyl radical, [CH3] + O=[C]c1ccc(B(O)O)o1	362

BrC1CN(c2ccccc2)CCO1

bond	radicals formed	bond dissociation enthalpy (kJ/mol)
C-H	BrC1CN(c2cc[c]cc2)CCO1 + hydrogen atom, [H]	475
C-H	BrC1CN(c2c[c]ccc2)CCO1 + hydrogen atom, [H]	471
C-H	BrC1CN(c2[c]cccc2)CCO1 + hydrogen atom, [H]	468
C-H	BrC1CN(c2ccccc2)C[CH]O1 + hydrogen atom, [H]	414
C-H	Br[C]1CN(c2ccccc2)CCO1 + hydrogen atom, [H]	412
C-N	BrC1C[N]CCO1 + phenyl radical, [c]1ccccc1	403
C-H	BrC1CN(c2ccccc2)[CH]CO1 + hydrogen atom, [H]	383
C-Br	bromine atom, [Br] + [CH]1CN(c2ccccc2)CCO1	296

CCCC=N

bond	radicals formed	bond dissociation enthalpy (kJ/mol)
C-H	[CH2]CCC=N + hydrogen atom, [H]	424
C-H	C[CH]CC=N + hydrogen atom, [H]	414
C-H	CCC[C]=N + hydrogen atom, [H]	399
C-C	methyl radical, [CH3] + [CH2]CC=N	377
N-H	CCCC=[N] + hydrogen atom, [H]	375
C-C	[CH2]CC + [CH]=N	373
C-H	CC[CH]C=N + hydrogen atom, [H]	369
C-C	ethyl radical, [CH2]C + [CH2]C=N	329